# Calculated vibrations (gas phase, harmonic)

## COC(=O)[C@@]1(S(N)(=O)=O)CC[C@@]2(C(C)=O)CC[C@H](Cl)[C@H]2CN1, C13H21ClN2O5S

Harmonic vibrations (cm^-1): 39, 46, 60, 62, 69, 82, 99, 100, 108, 147, 154, 162, 174, 190, 206, 216, 235, 258, 274, 299, 302, 321, 333, 344, 355, 375, 388, 412, 419, 439, 465, 500, 518, 530, 558, 585, 612, 619, 645, 651, 703, 731, 750, 792, 808, 829, 853, 868, 908, 931, 938, 953, 963, 978, 998, 1007, 1029, 1038, 1059, 1081, 1090, 1101, 1112, 1127, 1162, 1178, 1185, 1186, 1212, 1219, 1223, 1234, 1242, 1263, 1278, 1302, 1310, 1326, 1332, 1341, 1350, 1361, 1377, 1387, 1390, 1398, 1404, 1418, 1473, 1478, 1488, 1488, 1495, 1496, 1497, 1507, 1511, 1513, 1514, 1580, 1760, 1808, 3044, 3050, 3051, 3058, 3061, 3066, 3067, 3069, 3095, 3100, 3104, 3105, 3118, 3124, 3128, 3155, 3161, 3183, 3537, 3572, 3656
Zero-point energy: 220.4 kcal/mol
Entropy at 298.15 K (vibrations below 60 cm^-1 counted as 60): 659.1 J/(mol K)
Rotational constants (GHz): 0.341, 0.189, 0.163

## COC(=O)[C@@]1(S)CC[C@@H](CO[C@@]23CCCCC[C@@H]2CC3)C1, C17H28O3S

Harmonic vibrations (cm^-1): 11, 15, 28, 43, 59, 91, 102, 118, 145, 158, 162, 170, 204, 231, 251, 260, 274, 291, 295, 312, 327, 341, 356, 365, 390, 399, 422, 446, 455, 495, 502, 543, 613, 660, 686, 730, 740, 779, 780, 818, 826, 846, 856, 864, 878, 888, 900, 903, 942, 946, 955, 960, 970, 998, 1007, 1010, 1026, 1029, 1056, 1061, 1070, 1078, 1102, 1117, 1119, 1139, 1147, 1162, 1174, 1186, 1188, 1196, 1211, 1221, 1231, 1233, 1234, 1260, 1262, 1268, 1276, 1289, 1291, 1301, 1306, 1312, 1324, 1336, 1354, 1362, 1370, 1383, 1386, 1396, 1403, 1404, 1406, 1423, 1477, 1477, 1484, 1485, 1487, 1490, 1491, 1496, 1497, 1502, 1508, 1508, 1511, 1521, 1783, 2704, 2985, 3010, 3014, 3021, 3022, 3024, 3026, 3032, 3047, 3048, 3054, 3056, 3056, 3060, 3061, 3062, 3065, 3068, 3070, 3079, 3107, 3113, 3115, 3129, 3134, 3148, 3180
Zero-point energy: 270.4 kcal/mol
Entropy at 298.15 K (vibrations below 60 cm^-1 counted as 60): 632.1 J/(mol K)
Rotational constants (GHz): 0.483, 0.148, 0.140

## COC(=O)[C@@]1(S)CC[C@@H](CO[C@@]23CCCCC[C@H]2CC3)C1, C17H28O3S

Harmonic vibrations (cm^-1): 7, 30, 44, 58, 81, 103, 113, 131, 156, 159, 162, 174, 201, 212, 240, 259, 286, 296, 306, 314, 319, 336, 348, 362, 404, 420, 428, 444, 481, 496, 514, 568, 639, 658, 686, 720, 744, 764, 781, 791, 811, 827, 847, 856, 886, 891, 914, 920, 927, 939, 950, 951, 981, 990, 1010, 1015, 1035, 1044, 1048, 1069, 1074, 1084, 1097, 1103, 1127, 1138, 1147, 1166, 1168, 1186, 1187, 1208, 1211, 1215, 1224, 1237, 1242, 1244, 1254, 1273, 1277, 1287, 1299, 1303, 1311, 1314, 1320, 1337, 1355, 1358, 1365, 1377, 1384, 1387, 1388, 1392, 1413, 1419, 1475, 1477, 1480, 1481, 1487, 1489, 1493, 1496, 1498, 1500, 1503, 1508, 1509, 1523, 1786, 2701, 2987, 3019, 3022, 3024, 3026, 3028, 3034, 3041, 3049, 3060, 3061, 3062, 3064, 3064, 3068, 3068, 3072, 3072, 3073, 3083, 3099, 3118, 3120, 3126, 3134, 3146, 3179
Zero-point energy: 270.7 kcal/mol
Entropy at 298.15 K (vibrations below 60 cm^-1 counted as 60): 623.4 J/(mol K)
Rotational constants (GHz): 0.454, 0.209, 0.187

## COC(=O)[C@@]1(S)CC[C@@H](CO[C@]23CCCCC[C@@H]2CC3)C1, C17H28O3S

Harmonic vibrations (cm^-1): 12, 22, 34, 52, 58, 102, 106, 120, 140, 152, 157, 163, 194, 214, 220, 259, 270, 272, 287, 306, 318, 339, 346, 366, 379, 418, 424, 438, 472, 489, 500, 578, 626, 642, 657, 713, 744, 757, 786, 790, 810, 829, 856, 871, 891, 900, 914, 922, 927, 934, 939, 949, 975, 988, 1011, 1012, 1046, 1047, 1068, 1074, 1082, 1089, 1102, 1113, 1127, 1139, 1147, 1170, 1178, 1186, 1187, 1209, 1219, 1222, 1232, 1241, 1244, 1247, 1252, 1269, 1274, 1287, 1298, 1299, 1311, 1314, 1319, 1324, 1341, 1360, 1366, 1377, 1383, 1384, 1388, 1392, 1414, 1422, 1474, 1478, 1481, 1484, 1487, 1493, 1493, 1496, 1498, 1499, 1506, 1506, 1508, 1524, 1791, 2705, 2975, 3014, 3018, 3022, 3026, 3028, 3028, 3037, 3044, 3051, 3058, 3060, 3062, 3065, 3066, 3068, 3070, 3073, 3074, 3091, 3108, 3117, 3120, 3124, 3133, 3148, 3179
Zero-point energy: 270.3 kcal/mol
Entropy at 298.15 K (vibrations below 60 cm^-1 counted as 60): 635.0 J/(mol K)
Rotational constants (GHz): 0.565, 0.136, 0.129

## COC(=O)[C@@]1(S)CC[C@H](CO[C@@]23CCCCC[C@H]2CC3)C1, C17H28O3S

Harmonic vibrations (cm^-1): 13, 28, 37, 47, 56, 84, 110, 128, 143, 157, 162, 196, 202, 211, 225, 248, 263, 280, 289, 309, 340, 345, 358, 373, 397, 419, 436, 438, 479, 491, 501, 574, 596, 653, 665, 712, 744, 757, 790, 798, 826, 842, 856, 863, 882, 898, 914, 922, 928, 938, 947, 949, 959, 997, 1012, 1015, 1033, 1047, 1062, 1068, 1074, 1082, 1090, 1102, 1126, 1134, 1144, 1169, 1176, 1186, 1187, 1207, 1210, 1222, 1231, 1239, 1242, 1244, 1252, 1271, 1284, 1287, 1294, 1299, 1305, 1314, 1320, 1332, 1346, 1353, 1366, 1375, 1377, 1384, 1389, 1393, 1414, 1424, 1473, 1478, 1481, 1484, 1487, 1493, 1496, 1496, 1498, 1499, 1506, 1508, 1509, 1523, 1789, 2705, 2976, 3014, 3019, 3022, 3026, 3029, 3038, 3044, 3046, 3056, 3059, 3060, 3062, 3065, 3067, 3068, 3074, 3075, 3081, 3092, 3094, 3116, 3127, 3131, 3143, 3148, 3179
Zero-point energy: 270.5 kcal/mol
Entropy at 298.15 K (vibrations below 60 cm^-1 counted as 60): 631.8 J/(mol K)
Rotational constants (GHz): 0.596, 0.135, 0.129

## COC(=O)C1(S)CCSCC1, C7H12O2S2

Harmonic vibrations (cm^-1): 54, 84, 127, 150, 161, 210, 218, 244, 252, 270, 302, 361, 374, 411, 476, 508, 562, 680, 717, 727, 791, 802, 874, 881, 920, 954, 993, 1013, 1025, 1051, 1094, 1157, 1169, 1185, 1211, 1231, 1256, 1273, 1312, 1316, 1357, 1370, 1386, 1467, 1474, 1476, 1480, 1489, 1496, 1507, 1777, 2694, 3050, 3052, 3056, 3056, 3067, 3105, 3109, 3114, 3117, 3151, 3183
Zero-point energy: 116.4 kcal/mol
Entropy at 298.15 K (vibrations below 60 cm^-1 counted as 60): 449.3 J/(mol K)
Rotational constants (GHz): 1.110, 0.674, 0.567